# Vibrations, computed (gas phase, harmonic)

## COC(=O)/C=N\OC(=O)C[C@H]1CO1, C7H9NO5

Frequencies (harmonic, cm-1): 17, 25, 38, 59, 91, 111, 149, 168, 199, 227, 263, 340, 368, 369, 432, 451, 554, 643, 731, 746, 777, 832, 877, 891, 912, 928, 968, 1000, 1018, 1034, 1061, 1110, 1158, 1173, 1184, 1186, 1215, 1239, 1272, 1292, 1326, 1360, 1446, 1478, 1482, 1497, 1507, 1539, 1678, 1799, 1857, 3069, 3084, 3124, 3137, 3153, 3153, 3189, 3206, 3225
Zero-point energy: 103.5 kcal/mol
Entropy at 298.15 K (vibrations below 60 cm^-1 counted as 60): 490.9 J/(mol K)
Rotational constants (GHz): 1.251, 0.451, 0.344

## C1COC[C@]23CCC[C@H]2CNC[C@@H]3C1, C12H21NO

Frequencies (harmonic, cm-1): 75, 94, 134, 162, 228, 250, 259, 290, 312, 335, 396, 413, 425, 453, 488, 515, 544, 611, 691, 705, 743, 776, 815, 851, 860, 876, 902, 905, 910, 946, 957, 974, 993, 1005, 1023, 1028, 1061, 1071, 1087, 1103, 1118, 1142, 1150, 1178, 1183, 1198, 1222, 1231, 1241, 1255, 1256, 1266, 1284, 1302, 1309, 1320, 1321, 1334, 1339, 1346, 1357, 1379, 1389, 1397, 1401, 1410, 1425, 1431, 1480, 1485, 1492, 1494, 1499, 1504, 1506, 1516, 1519, 1527, 2922, 2945, 2989, 3004, 3019, 3023, 3037, 3041, 3051, 3056, 3065, 3067, 3068, 3072, 3074, 3079, 3084, 3092, 3096, 3114, 3537
Zero-point energy: 202.9 kcal/mol
Entropy at 298.15 K (vibrations below 60 cm^-1 counted as 60): 440.6 J/(mol K)
Rotational constants (GHz): 1.038, 0.670, 0.486

## C1COC[C@]23CCC[C@@H]2CNC[C@H]3C1, C12H21NO

Frequencies (harmonic, cm-1): 102, 120, 141, 189, 195, 222, 248, 267, 300, 334, 366, 404, 415, 449, 516, 521, 550, 572, 580, 649, 728, 734, 782, 805, 856, 878, 896, 909, 929, 938, 972, 978, 994, 1015, 1024, 1049, 1070, 1084, 1096, 1105, 1128, 1145, 1163, 1172, 1190, 1195, 1210, 1228, 1235, 1254, 1264, 1275, 1282, 1295, 1307, 1324, 1325, 1332, 1352, 1360, 1376, 1378, 1383, 1399, 1405, 1415, 1417, 1443, 1482, 1488, 1492, 1500, 1504, 1510, 1512, 1518, 1528, 1534, 2982, 2988, 2995, 3006, 3009, 3024, 3030, 3043, 3045, 3050, 3055, 3063, 3067, 3079, 3088, 3094, 3094, 3108, 3115, 3131, 3558
Zero-point energy: 202.9 kcal/mol
Entropy at 298.15 K (vibrations below 60 cm^-1 counted as 60): 439.7 J/(mol K)
Rotational constants (GHz): 0.953, 0.698, 0.523

## C1COC[C@]23CCC[C@@H]2CNC[C@@H]3C1, C12H21NO

Frequencies (harmonic, cm-1): 68, 120, 148, 168, 195, 230, 251, 274, 302, 320, 361, 426, 440, 465, 484, 504, 564, 602, 624, 658, 741, 778, 790, 814, 832, 870, 892, 911, 929, 948, 957, 976, 993, 1006, 1018, 1023, 1048, 1077, 1100, 1113, 1134, 1147, 1158, 1168, 1185, 1196, 1209, 1227, 1237, 1265, 1266, 1281, 1294, 1314, 1315, 1322, 1329, 1341, 1350, 1357, 1375, 1385, 1388, 1390, 1398, 1415, 1422, 1428, 1484, 1490, 1493, 1497, 1499, 1505, 1508, 1514, 1524, 1526, 2965, 2981, 3001, 3023, 3029, 3034, 3036, 3040, 3042, 3049, 3066, 3068, 3078, 3082, 3083, 3089, 3092, 3096, 3103, 3116, 3505
Zero-point energy: 202.9 kcal/mol
Entropy at 298.15 K (vibrations below 60 cm^-1 counted as 60): 442.0 J/(mol K)
Rotational constants (GHz): 0.997, 0.684, 0.521

## CC(C)CC(=O)/C=C\CC(=O)O, C9H14O3

Frequencies (harmonic, cm-1): 32, 42, 76, 95, 115, 163, 184, 224, 229, 264, 292, 341, 361, 394, 424, 468, 491, 575, 611, 697, 752, 779, 846, 850, 889, 903, 916, 936, 960, 980, 990, 1014, 1046, 1098, 1125, 1175, 1184, 1208, 1255, 1260, 1304, 1308, 1325, 1370, 1406, 1408, 1424, 1435, 1448, 1451, 1490, 1495, 1502, 1513, 1520, 1662, 1722, 1837, 3010, 3028, 3030, 3048, 3063, 3078, 3100, 3106, 3115, 3125, 3146, 3166, 3184, 3496
Zero-point energy: 138.0 kcal/mol
Entropy at 298.15 K (vibrations below 60 cm^-1 counted as 60): 473.4 J/(mol K)
Rotational constants (GHz): 2.379, 0.387, 0.370

## COC(=O)N1CCCCC1=O, C7H11NO3

Frequencies (harmonic, cm-1): 57, 63, 91, 131, 156, 183, 247, 322, 325, 339, 440, 452, 493, 564, 622, 677, 780, 810, 834, 895, 933, 941, 979, 1025, 1090, 1115, 1120, 1178, 1187, 1201, 1209, 1232, 1287, 1299, 1324, 1349, 1368, 1380, 1397, 1431, 1473, 1482, 1494, 1498, 1507, 1509, 1529, 1778, 1781, 3033, 3035, 3040, 3045, 3068, 3095, 3100, 3129, 3136, 3150, 3184
Zero-point energy: 115.2 kcal/mol
Entropy at 298.15 K (vibrations below 60 cm^-1 counted as 60): 428.2 J/(mol K)
Rotational constants (GHz): 2.188, 0.806, 0.624